Isomers (calculated, gas phase, 298.15 K)

C8H16N2O4S (±0.2 kcal/mol)

{"isomer": "CS(=O)(=O)[C@H]1C[C@H](CN)CCN1C(=O)O", "relative_enthalpy_kcal_per_mol": 0.0}
{"isomer": "CS(=O)(=O)[C@H]1C[C@@H](CN)CCN1C(=O)O", "relative_enthalpy_kcal_per_mol": 2.3}

C8H9N5O5S (±0.8 kcal/mol)

{"isomer": "O=C(O)[C@]1(C(=O)Nc2nnno2)CC[C@@H](/C=N/O)S1", "relative_enthalpy_kcal_per_mol": 0.0}
{"isomer": "NS(=O)(=O)c1cc(OCc2[nH]ccc2[N+](=O)[O-])n[nH]1", "relative_enthalpy_kcal_per_mol": 31.8}